Bonds broken and formed, computed (isolated molecules, 298.15 K, bond dissociation enthalpies in kJ/mol, ±2 kJ/mol)

O=C(O)C1CC(Cl)CO1 + N → NC1COC(C(=O)O)C1 + Cl; broken C-Cl in O=C(O)C1CC(Cl)CO1 348, N-H in N 449; formed C-N in NC1COC(C(=O)O)C1 363, Cl-H in Cl 431; ΔH 797 - 794 = 3 kJ/mol

O=C(O)C1CCOC1 + [H][H] → O=CO + C1CCOC1; broken C-C in O=C(O)C1CCOC1 378, H-H in [H][H] 435; formed C-H in O=CO 412, C-H in C1CCOC1 409; ΔH 813 - 821 = -8 kJ/mol